# Calculated enthalpies of homolysis (gas phase, 298.15 K, ±1.8 kJ/mol)

## NCC1=CC1O

| bond | radicals formed | enthalpy of homolysis (kJ/mol) |
| --- | --- | --- |
| C-N | amino radical, [NH2] + [CH2]C1=CC1O | 304 |
| C-H | N[CH]C1=CC1O + hydrogen atom, [H] | 324 |
| C-C | [CH2]N + OC1[C]=C1 | 373 |
| O-H | NCC1=CC1[O] + hydrogen atom, [H] | 391 |
| C-O | NCC1=C[CH]1 + hydroxyl radical, [OH] | 412 |
| C-H | NCC1=C[C]1O + hydrogen atom, [H] | 418 |
| N-H | [NH]CC1=CC1O + hydrogen atom, [H] | 423 |
| C-H | NCC1=[C]C1O + hydrogen atom, [H] | 434 |

## NCC1C=C1

| bond | radicals formed | enthalpy of homolysis (kJ/mol) |
| --- | --- | --- |
| C-N | amino radical, [NH2] + [CH2]C1C=C1 | 340 |
| C-C | [CH2]N + [CH]1C=C1 | 347 |
| C-H | N[CH]C1C=C1 + hydrogen atom, [H] | 375 |
| C-H | NC[C]1C=C1 + hydrogen atom, [H] | 415 |
| N-H | [NH]CC1C=C1 + hydrogen atom, [H] | 418 |
| C-H | NCC1[C]=C1 + hydrogen atom, [H] | 449 |

## NCC1C=C1B(O)O

| bond | radicals formed | enthalpy of homolysis (kJ/mol) |
| --- | --- | --- |
| C-C | [CH2]N + OB(O)C1=C[CH]1 | 353 |
| C-N | amino radical, [NH2] + [CH2]C1C=C1B(O)O | 360 |
| C-H | N[CH]C1C=C1B(O)O + hydrogen atom, [H] | 382 |
| C-H | NC[C]1C=C1B(O)O + hydrogen atom, [H] | 407 |
| N-H | [NH]CC1C=C1B(O)O + hydrogen atom, [H] | 421 |
| C-H | NCC1[C]=C1B(O)O + hydrogen atom, [H] | 443 |
| O-H | NCC1C=C1B([O])O + hydrogen atom, [H] | 482 |
| C-B | NCC1[C]=C1 + O[B]O | 510 |
| B-O | NCC1C=C1[B]O + hydroxyl radical, [OH] | 622 |

## NCC1C=C1C(=O)O

| bond | radicals formed | enthalpy of homolysis (kJ/mol) |
| --- | --- | --- |
| C-C | [CH2]N + O=C(O)C1=C[CH]1 | 337 |
| C-N | amino radical, [NH2] + [CH2]C1C=C1C(=O)O | 357 |
| C-H | N[CH]C1C=C1C(=O)O + hydrogen atom, [H] | 383 |
| C-H | NC[C]1C=C1C(=O)O + hydrogen atom, [H] | 418 |
| N-H | [NH]CC1C=C1C(=O)O + hydrogen atom, [H] | 423 |
| C-C | NCC1[C]=C1 + O=[C]O | 428 |
| C-O | NCC1C=C1[C]=O + hydroxyl radical, [OH] | 436 |
| C-H | NCC1[C]=C1C(=O)O + hydrogen atom, [H] | 456 |
| O-H | NCC1C=C1C([O])=O + hydrogen atom, [H] | 471 |

## NCC1C=C1C=O

| bond | radicals formed | enthalpy of homolysis (kJ/mol) |
| --- | --- | --- |
| C-C | [CH2]N + O=CC1=C[CH]1 | 306 |
| C-N | amino radical, [NH2] + [CH2]C1C=C1C=O | 345 |
| C-H | NCC1C=C1[C]=O + hydrogen atom, [H] | 350 |
| C-H | NC[C]1C=C1C=O + hydrogen atom, [H] | 357 |
| C-H | N[CH]C1C=C1C=O + hydrogen atom, [H] | 371 |
| C-C | NCC1[C]=C1 + formyl radical, [CH]=O | 386 |
| N-H | [NH]CC1C=C1C=O + hydrogen atom, [H] | 420 |
| C-H | NCC1[C]=C1C=O + hydrogen atom, [H] | 449 |

## NCC1C=C1CO

| bond | radicals formed | enthalpy of homolysis (kJ/mol) |
| --- | --- | --- |
| C-H | NCC1C=C1[CH]O + hydrogen atom, [H] | 323 |
| C-O | [CH2]C1=CC1CN + hydroxyl radical, [OH] | 339 |
| C-N | amino radical, [NH2] + [CH2]C1C=C1CO | 356 |
| C-C | [CH2]N + OCC1=C[CH]1 | 360 |
| C-H | N[CH]C1C=C1CO + hydrogen atom, [H] | 392 |
| C-H | NC[C]1C=C1CO + hydrogen atom, [H] | 413 |
| C-C | NCC1[C]=C1 + [CH2]O | 416 |
| N-H | [NH]CC1C=C1CO + hydrogen atom, [H] | 421 |
| C-H | NCC1[C]=C1CO + hydrogen atom, [H] | 445 |
| O-H | NCC1C=C1C[O] + hydrogen atom, [H] | 457 |

## O=C(O)C1=CC1

| bond | radicals formed | enthalpy of homolysis (kJ/mol) |
| --- | --- | --- |
| C-H | O=C(O)C1=C[CH]1 + hydrogen atom, [H] | 394 |
| C-C | O=[C]O + [C]1=CC1 | 419 |
| C-O | O=[C]C1=CC1 + hydroxyl radical, [OH] | 426 |
| O-H | [O]C(=O)C1=CC1 + hydrogen atom, [H] | 459 |
| C-H | O=C(O)C1=[C]C1 + hydrogen atom, [H] | 461 |

## O=C(O)CC1=CC1

| bond | radicals formed | enthalpy of homolysis (kJ/mol) |
| --- | --- | --- |
| C-C | O=[C]O + [CH2]C1=CC1 | 317 |
| C-H | O=C(O)[CH]C1=CC1 + hydrogen atom, [H] | 337 |
| C-C | [CH2]C(=O)O + [C]1=CC1 | 403 |
| C-H | O=C(O)CC1=C[CH]1 + hydrogen atom, [H] | 416 |
| C-O | O=[C]CC1=CC1 + hydroxyl radical, [OH] | 456 |
| C-H | O=C(O)CC1=[C]C1 + hydrogen atom, [H] | 457 |
| O-H | [O]C(=O)CC1=CC1 + hydrogen atom, [H] | 460 |